Vibrations (calculated, gas phase, harmonic):

O=C(Cl)CC1CC1, C5H7ClO:

Harmonic vibrations (cm^-1): 51, 81, 146, 283, 350, 393, 448, 498, 740, 777, 812, 854, 899, 961, 980, 1026, 1056, 1081, 1134, 1159, 1202, 1230, 1268, 1334, 1432, 1455, 1478, 1522, 1856, 3048, 3091, 3146, 3151, 3185, 3234, 3247
Zero-point energy: 291 kJ/mol
Entropy at 298.15 K (vibrations below 60 cm^-1 counted as 60): 362.2 J/(mol K)
Rotational constants (GHz): 5.644, 1.064, 0.965

O=C(Cl)CC1CCC1, C6H9ClO:

Harmonic vibrations (cm^-1): 46, 76, 114, 182, 269, 323, 419, 448, 502, 624, 737, 774, 812, 875, 917, 938, 967, 980, 998, 1065, 1127, 1151, 1204, 1223, 1259, 1261, 1271, 1279, 1296, 1340, 1409, 1451, 1485, 1492, 1519, 1850, 3044, 3051, 3054, 3071, 3072, 3089, 3118, 3128, 3139
Zero-point energy: 368 kJ/mol
Entropy at 298.15 K (vibrations below 60 cm^-1 counted as 60): 381.8 J/(mol K)
Rotational constants (GHz): 4.775, 0.780, 0.714

O=C(Cl)CCCO, C4H7ClO2:

Harmonic vibrations (cm^-1): 48, 60, 159, 221, 253, 278, 384, 445, 476, 512, 708, 825, 879, 949, 987, 1077, 1088, 1114, 1189, 1242, 1274, 1325, 1380, 1402, 1451, 1460, 1477, 1537, 1845, 3025, 3056, 3065, 3074, 3108, 3117, 3865
Zero-point energy: 289 kJ/mol
Entropy at 298.15 K (vibrations below 60 cm^-1 counted as 60): 377.0 J/(mol K)
Rotational constants (GHz): 4.271, 1.063, 1.002